## Reaction enthalpies from bond strengths, computed (gas phase, 298.15 K, bond dissociation enthalpies in kJ/mol, ±3 kJ/mol)

NNc1ccnn1C(=O)OC1CCC(C(=O)O)C1 + hydrogen chloride (Cl) -> O=C(O)Cl + NNc1ccnn1C(=O)OC1CCCC1; broken C-C in NNc1ccnn1C(=O)OC1CCC(C(=O)O)C1 377.1, Cl-H in hydrogen chloride (Cl) 431.1; formed C-Cl in O=C(O)Cl 352.0, C-H in NNc1ccnn1C(=O)OC1CCCC1 405.2; ΔH 808.2 - 757.2 = 51.0 kJ/mol

NNc1cnccc1Cc1cc2n[nH]cc2cc1NO + hydrogen chloride (Cl) -> NNc1cnccc1Cc1cc2n[nH]cc2c(Cl)c1NO + hydrogen ([H][H]); broken C-H in NNc1cnccc1Cc1cc2n[nH]cc2cc1NO 479.3, Cl-H in hydrogen chloride (Cl) 431.1; formed C-Cl in NNc1cnccc1Cc1cc2n[nH]cc2c(Cl)c1NO 412.4, H-H in hydrogen ([H][H]) 435.4; ΔH 910.4 - 847.8 = 62.6 kJ/mol

NNc1cncnc1 + water (O) -> hydroxylamine (NO) + Nc1cncnc1; broken N-N in NNc1cncnc1 229.3, O-H in water (O) 496.4; formed N-O in hydroxylamine (NO) 265.9, N-H in Nc1cncnc1 386.1; ΔH 725.7 - 652.0 = 73.7 kJ/mol